**Calculated enthalpies of isomers (gas phase, 298.15 K)**

**C8H10S (±0.19 kcal/mol)**

{"isomer": "C#CC/C(=C/S)C1CC1", "enthalpy_above_the_lowest_of_these_kcal_per_mol": 0.2}
{"isomer": "C#CC/C(=C\\S)C1CC1", "enthalpy_above_the_lowest_of_these_kcal_per_mol": 0.0}

**C5H9NOS (±0.18 kcal/mol)**

{"isomer": "NC(=O)C/C=C\\CS", "enthalpy_above_the_lowest_of_these_kcal_per_mol": 0.4}
{"isomer": "NC(=O)C/C=C/CS", "enthalpy_above_the_lowest_of_these_kcal_per_mol": 0.0}

**C12H7Br (±0.6 kcal/mol)**

{"isomer": "C#Cc1ccc2cccc(Br)c2c1", "enthalpy_above_the_lowest_of_these_kcal_per_mol": 0.7}
{"isomer": "C#Cc1cccc2ccc(Br)cc12", "enthalpy_above_the_lowest_of_these_kcal_per_mol": 0.0}

**C13H14O4 (±0.7 kcal/mol)**

{"isomer": "C=CCC(=O)OC(=O)Cc1ccc(OC)cc1", "enthalpy_above_the_lowest_of_these_kcal_per_mol": 1.5}
{"isomer": "COc1ccc(C(=O)CCC(=O)C(C)=O)cc1", "enthalpy_above_the_lowest_of_these_kcal_per_mol": 0.0}

**C5H9NO3 (±0.19 kcal/mol)**

{"isomer": "CC(=O)N/C=C/OCO", "enthalpy_above_the_lowest_of_these_kcal_per_mol": 4.1}
{"isomer": "CC(=O)N/C=C\\OCO", "enthalpy_above_the_lowest_of_these_kcal_per_mol": 0.0}

**C8H17FSi (±0.5 kcal/mol)**

{"isomer": "C[Si](C)(C)[C@H](F)CC1CC1", "enthalpy_above_the_lowest_of_these_kcal_per_mol": 26.7}
{"isomer": "C=C(C)C[C@H](F)[Si](C)(C)C", "enthalpy_above_the_lowest_of_these_kcal_per_mol": 17.9}
{"isomer": "C[Si](C)(C)[C@H]1CC[C@@H](F)C1", "enthalpy_above_the_lowest_of_these_kcal_per_mol": 0.3}
{"isomer": "C[Si](C)(C)[C@H]1CCC[C@@H]1F", "enthalpy_above_the_lowest_of_these_kcal_per_mol": 0.0}

**C9H12O3 (±0.2 kcal/mol)**

{"isomer": "OCCC/C(O)=C\\c1ccco1", "enthalpy_above_the_lowest_of_these_kcal_per_mol": 3.2}
{"isomer": "OCCC/C(O)=C/c1ccco1", "enthalpy_above_the_lowest_of_these_kcal_per_mol": 0.0}

**C6H13NO4S (±0.2 kcal/mol)**

{"isomer": "C[C@H]1CC[C@H](OCS(N)(=O)=O)O1", "enthalpy_above_the_lowest_of_these_kcal_per_mol": 0.7}
{"isomer": "C[C@H]1CC[C@@H](OCS(N)(=O)=O)O1", "enthalpy_above_the_lowest_of_these_kcal_per_mol": 0.0}